## Electron affinities of radicals (calculated, isolated molecules, 298.15 K, ±0.03 eV)

{"radical": "[S]C1CCCC(S)C1", "anion": "[S-]C1CCCC(S)C1", "electron_affinity_ev": 2.364}
{"radical": "[CH2]S(=O)(=O)c1cccc2cc(Cl)[nH]c12", "anion": "[CH2-]S(=O)(=O)c1cccc2cc(Cl)[nH]c12", "electron_affinity_ev": 2.622}
{"radical": "CS(=O)(=O)c1cccc2c1[N]C(Cl)=C2", "anion": "CS(=O)(=O)c1cccc2cc(Cl)[n-]c12", "electron_affinity_ev": 3.420}